# Geometry and vibrations, calculated (isolated molecules, Å, at the energy minimum)

## C#C/C=C/C(=O)CCC(C)=O, C9H10O2

Harmonic vibrations (cm^-1): 23, 38, 76, 98, 105, 133, 148, 221, 259, 308, 321, 394, 426, 476, 511, 536, 611, 647, 650, 678, 770, 838, 858, 913, 956, 991, 997, 1012, 1039, 1077, 1124, 1191, 1220, 1252, 1293, 1320, 1377, 1395, 1412, 1444, 1461, 1474, 1486, 1652, 1746, 1778, 2158, 3041, 3043, 3050, 3088, 3108, 3114, 3165, 3172, 3189, 3461
Zero-point energy: 433 kJ/mol
Entropy at 298.15 K (vibrations below 60 cm^-1 counted as 60): 461.1 J/(mol K)
Rotational constants (GHz): 3.279, 0.425, 0.419

21
C9H10O2
C -4.8151 1.3386 -2.1145
C -3.6530 1.2019 -1.8153
C -2.2799 1.0480 -1.4875
C -1.8472 0.5824 -0.3061
C -0.3935 0.4490 -0.0398
O 0.4426 0.7386 -0.8732
C -0.0069 -0.0587 1.3294
C 1.4934 -0.2105 1.4577
C 2.0206 -1.3022 0.5440
C 3.4399 -1.1573 0.0742
O 1.3253 -2.2427 0.2298
H -5.8380 1.4541 -2.3741
H -1.5428 1.3192 -2.2341
H -2.5447 0.2945 0.4691
H -0.5060 -1.0170 1.4856
H -0.4082 0.6332 2.0742
H 2.0014 0.7267 1.2343
H 1.7633 -0.4916 2.4787
H 3.7649 -2.0630 -0.4273
H 4.0988 -0.9284 0.9120
H 3.4852 -0.3147 -0.6170

## C#C/C=C\C(=O)CCC(C)=O, C9H10O2

Harmonic vibrations (cm^-1): 29, 37, 57, 92, 120, 151, 205, 235, 259, 310, 379, 394, 424, 478, 546, 572, 634, 650, 652, 744, 745, 766, 804, 886, 937, 956, 998, 1004, 1037, 1086, 1174, 1195, 1222, 1251, 1274, 1379, 1395, 1409, 1429, 1440, 1460, 1475, 1486, 1642, 1721, 1778, 2155, 3041, 3044, 3062, 3101, 3112, 3115, 3164, 3164, 3194, 3459
Zero-point energy: 434 kJ/mol
Entropy at 298.15 K (vibrations below 60 cm^-1 counted as 60): 455.9 J/(mol K)
Rotational constants (GHz): 2.111, 0.615, 0.536

21
C9H10O2
C 1.2344 -3.5122 -1.0445
C 0.6417 -3.1930 -0.0415
C -0.0374 -2.9245 1.1786
C -0.6176 -1.7754 1.5701
C -0.7090 -0.4835 0.8513
O -1.2989 0.4331 1.3960
C -0.0942 -0.3070 -0.5157
C -0.2819 1.1129 -1.0078
C 0.5022 2.1067 -0.1723
C -0.0395 3.5069 -0.1116
O 1.5182 1.7803 0.4006
H 1.7563 -3.7685 -1.9330
H -0.0808 -3.7619 1.8643
H -1.0938 -1.7489 2.5410
H 0.9652 -0.5553 -0.4527
H -0.5410 -1.0315 -1.1985
H -1.3340 1.3943 -1.0104
H 0.0815 1.2049 -2.0350
H -0.3018 3.8612 -1.1086
H -0.9549 3.4908 0.4812
H 0.6851 4.1707 0.3487

## C#C/C=C/C(=O)Cc1ccc(F)cc1, C12H9FO

Harmonic vibrations (cm^-1): 20, 28, 55, 103, 108, 127, 170, 260, 282, 331, 386, 397, 422, 423, 467, 510, 523, 596, 646, 647, 651, 684, 729, 789, 832, 847, 851, 882, 904, 947, 958, 981, 992, 1027, 1036, 1105, 1128, 1178, 1218, 1224, 1267, 1298, 1305, 1321, 1327, 1345, 1450, 1476, 1552, 1643, 1650, 1659, 1747, 2158, 3054, 3121, 3172, 3180, 3182, 3189, 3217, 3217, 3461
Zero-point energy: 451 kJ/mol
Entropy at 298.15 K (vibrations below 60 cm^-1 counted as 60): 476.6 J/(mol K)
Rotational constants (GHz): 1.055, 0.347, 0.297

23
C12H9FO
C -0.3649 -4.6524 -1.6577
C -0.3949 -3.8836 -0.7266
C -0.4529 -2.9971 0.3811
C 0.2246 -1.8407 0.4425
C 0.1178 -0.9736 1.6437
O -0.6096 -1.2490 2.5763
C 0.9453 0.2957 1.6245
C 0.4314 1.2326 0.5587
C -0.8695 1.7325 0.6460
C -1.3753 2.5810 -0.3295
C -0.5606 2.9208 -1.3955
F -1.0419 3.7434 -2.3412
C 0.7300 2.4442 -1.5192
C 1.2181 1.5935 -0.5321
H -0.3346 -5.3223 -2.4808
H -1.0800 -3.2707 1.2214
H 0.8587 -1.5212 -0.3738
H 1.9862 0.0412 1.4177
H 0.8831 0.7473 2.6127
H -1.4924 1.4514 1.4853
H -2.3782 2.9770 -0.2746
H 1.3312 2.7361 -2.3670
H 2.2284 1.2138 -0.6119

## C#C/C=C/C(=O)Cc1ccc(OC)cc1, C13H12O2

Harmonic vibrations (cm^-1): 18, 26, 50, 79, 106, 116, 127, 168, 228, 254, 265, 314, 336, 385, 395, 423, 448, 510, 517, 532, 598, 643, 648, 649, 684, 729, 781, 828, 837, 845, 878, 903, 948, 956, 976, 992, 1026, 1032, 1082, 1114, 1137, 1182, 1197, 1212, 1221, 1226, 1289, 1300, 1310, 1328, 1335, 1352, 1455, 1474, 1480, 1507, 1518, 1555, 1629, 1650, 1663, 1746, 2157, 3023, 3050, 3092, 3116, 3160, 3170, 3172, 3174, 3190, 3207, 3220, 3462
Zero-point energy: 559 kJ/mol
Entropy at 298.15 K (vibrations below 60 cm^-1 counted as 60): 509.2 J/(mol K)
Rotational constants (GHz): 0.929, 0.286, 0.251

27
C13H12O2
C -2.6601 1.1841 -4.6050
C -2.5447 0.3390 -3.7498
C -2.4395 -0.6592 -2.7451
C -1.2931 -0.9646 -2.1186
C -1.2657 -2.0369 -1.0899
O -2.2739 -2.6129 -0.7331
C 0.0904 -2.3533 -0.4954
C 0.6188 -1.1667 0.2724
C -0.0777 -0.6773 1.3722
C 0.3797 0.4258 2.0897
C 1.5571 1.0581 1.6981
O 2.0948 2.1378 2.3232
C 1.4003 2.6402 3.4483
C 2.2645 0.5810 0.5945
C 1.7947 -0.5166 -0.1066
H -2.7513 1.9302 -5.3545
H -3.3353 -1.2035 -2.4700
H -0.3724 -0.4471 -2.3530
H -0.0250 -3.2265 0.1442
H 0.7808 -2.6001 -1.3043
H -0.9963 -1.1610 1.6803
H -0.1861 0.7767 2.9387
H 1.3282 1.8883 4.2358
H 1.9823 3.4828 3.8053
H 0.3990 2.9778 3.1762
H 3.1768 1.0831 0.3065
H 2.3537 -0.8793 -0.9599

## C#C/C=C\C(=O)Cc1ccc(OC)cc1, C13H12O2

Harmonic vibrations (cm^-1): 15, 37, 52, 63, 98, 130, 156, 218, 235, 260, 277, 325, 356, 390, 417, 423, 450, 493, 529, 537, 642, 645, 650, 672, 710, 721, 762, 793, 821, 830, 843, 875, 937, 957, 978, 982, 999, 1032, 1082, 1124, 1148, 1183, 1198, 1212, 1223, 1232, 1287, 1296, 1314, 1336, 1354, 1421, 1456, 1480, 1484, 1507, 1518, 1554, 1629, 1642, 1662, 1722, 2154, 3022, 3078, 3090, 3144, 3158, 3162, 3176, 3186, 3191, 3206, 3220, 3456
Zero-point energy: 560 kJ/mol
Entropy at 298.15 K (vibrations below 60 cm^-1 counted as 60): 503.3 J/(mol K)
Rotational constants (GHz): 1.071, 0.338, 0.287

27
C13H12O2
C -3.3789 0.3693 -2.5614
C -2.2213 0.5240 -2.8706
C -0.8981 0.8009 -3.3164
C 0.2191 0.0778 -3.1213
C 0.3966 -1.2157 -2.4102
O 1.3686 -1.8908 -2.6948
C -0.5408 -1.6355 -1.3012
C -0.1996 -0.8570 -0.0495
C -1.0998 0.0457 0.5193
C -0.7686 0.7618 1.6577
C 0.4819 0.5914 2.2519
O 0.7172 1.3375 3.3643
C 1.9890 1.2013 3.9672
C 1.3940 -0.3021 1.6964
C 1.0445 -1.0145 0.5513
H -4.3896 0.2106 -2.2766
H -0.8083 1.6991 -3.9150
H 1.1298 0.4235 -3.5921
H -0.3863 -2.7019 -1.1467
H -1.5771 -1.4596 -1.5775
H -2.0691 0.1917 0.0620
H -1.4629 1.4603 2.1024
H 2.7847 1.4875 3.2773
H 2.1574 0.1787 4.3093
H 1.9900 1.8722 4.8194
H 2.3674 -0.4537 2.1361
H 1.7602 -1.7023 0.1187

## C#C/C=C\C(C)=O, C6H6O

Harmonic vibrations (cm^-1): 48, 148, 200, 238, 266, 394, 400, 508, 608, 648, 649, 710, 788, 792, 937, 1004, 1036, 1050, 1217, 1295, 1402, 1424, 1467, 1484, 1641, 1728, 2155, 3053, 3127, 3164, 3166, 3194, 3460
Zero-point energy: 260 kJ/mol
Entropy at 298.15 K (vibrations below 60 cm^-1 counted as 60): 355.0 J/(mol K)
Rotational constants (GHz): 5.799, 1.758, 1.360

13
C6H6O
C -1.2074 -2.1800 0.6111
C -0.2062 -1.5092 0.6900
C 1.0189 -0.8030 0.8458
C 1.3452 0.4077 0.3577
C 0.5312 1.3345 -0.4677
C -0.8725 0.9801 -0.8695
O 1.0398 2.3878 -0.8052
H -2.0986 -2.7510 0.5273
H 1.7671 -1.3231 1.4312
H 2.3314 0.7958 0.5744
H -1.2792 1.7973 -1.4566
H -0.8812 0.0585 -1.4497
H -1.4886 0.8045 0.0112